Geometry, computed (isolated molecules, Å, at the energy minimum):

22
C8H12OS
C -0.952 0.838 1.335
H -2.485 -0.957 2.825
C 2.146 -1.328 -2.442
H 2.842 -0.784 -1.807
S 1.169 -0.197 -3.434
H 2.703 -1.946 -3.141
C -1.973 -1.397 1.968
H -1.925 1.233 1.586
H -2.665 -1.363 1.126
C 0.226 1.771 1.401
O 0.364 -1.110 1.615
H 0.055 2.762 1.789
H -0.942 2.175 -0.414
C -0.323 1.424 0.058
H 1.099 -0.160 -0.432
H -1.702 -2.425 2.185
H 1.504 -1.960 -1.831
C 0.441 0.574 -0.874
H -0.335 1.446 -2.627
C 0.332 0.705 -2.201
H 1.160 1.301 1.674
C -0.739 -0.599 1.641

Structure: CS/C=C/[C@@H]1C[C@@H]1C(C)=O

26
C9H16S
H -1.976 2.318 0.125
C 3.082 -0.203 2.399
C -1.342 1.255 -2.362
H -0.403 2.928 -0.389
C 0.520 -1.024 1.025
H -1.516 -1.710 1.254
H 0.254 0.624 -1.085
H 2.509 -0.717 3.168
H -2.401 1.513 -2.301
H -2.584 -0.183 -0.284
H -0.263 -1.749 -1.576
H -0.812 2.116 -2.769
C -0.804 0.880 -0.986
H -0.514 1.793 0.961
C -1.109 -1.704 -0.904
H -1.239 0.426 -3.062
H 0.586 -0.410 1.915
H 4.082 0.002 2.773
C -0.928 2.048 -0.015
H 1.578 -2.128 -0.420
S 3.288 -1.243 0.953
C 1.636 -1.499 0.461
C -1.523 -0.333 -0.452
H -1.867 -2.452 -1.081
C -0.848 -1.283 0.516
H 2.595 0.735 2.137

Structure: CS/C=C/[C@@H]1C[C@@H]1C(C)C

26
C9H16S
H -1.569 -0.923 0.413
C 4.559 -1.905 -1.615
H 2.488 0.049 -1.263
H -3.832 0.302 1.012
C -0.181 -0.039 1.873
H 4.774 -0.923 -2.030
S 2.811 -2.303 -1.812
H 4.848 -1.939 -0.568
C -1.962 1.236 0.465
H -0.128 0.832 2.510
H 5.120 -2.653 -2.170
H -3.846 2.060 1.158
H -1.372 1.450 -1.611
H -0.032 -0.984 2.374
H 0.732 -2.037 0.136
C -1.108 0.016 0.701
C 1.085 -1.045 -0.130
H 0.761 1.073 0.203
H -2.873 2.289 -1.199
H -1.383 2.108 0.788
H -3.003 1.078 2.362
C 2.105 -0.929 -0.986
H -2.859 0.534 -1.371
C -3.235 1.169 1.301
C 0.381 0.095 0.473
C -2.283 1.390 -1.016

Structure: CS/C=C/[C@@H]1C[C@H]1C(C)C

26
C9H16S
H -2.218 -0.718 1.603
H -0.334 -3.765 1.059
H -0.308 4.491 -3.062
S -0.004 2.651 -1.619
C -0.773 0.099 0.120
C -0.511 2.581 0.057
C -0.139 -1.042 0.879
H -0.662 0.062 -0.956
H -1.025 1.514 1.765
C -0.616 4.292 -2.039
H -1.700 4.329 -1.976
H -0.538 3.531 0.576
H 1.232 -4.159 0.338
H 2.054 -0.641 -0.708
H 0.261 -0.784 1.854
C 0.658 -2.077 0.125
H -0.176 5.043 -1.385
H 0.157 -2.238 -0.835
C -1.626 -0.987 0.741
C 0.677 -3.397 0.886
C 2.070 -1.574 -0.145
H -2.091 -1.693 0.068
C -0.787 1.445 0.709
H 2.647 -2.307 -0.710
H 1.159 -3.267 1.858
H 2.593 -1.390 0.795

Structure: CS/C=C\[C@@H]1C[C@H]1C(C)C